Calculated tautomers (isolated molecules, 298.15 K, ±1.5 kJ/mol):

tautomer A: tautomer B, ΔH (A to B) (kJ/mol), ΔG (A to B) (kJ/mol)
C=CC1CCC1CN=O: C=CC1CCC1C=NO, -64, -63
CC=NCc1nncs1: C=CNCc1nncs1, 21, 24
C=Cc1nn[nH]c1F: C=Cc1[nH]nnc1F, -15, -15
C=Cc1n[nH]nc1F: C=Cc1[nH]nnc1F, 18, 18
CC=C1N=NN=C1F: C=Cc1[nH]nnc1F, -60, -59
CC=C1C=C(C)C=N1: C=Cc1cc(C)c[nH]1, -31, -32
C=CC1=NN=CC(=S)C1: C=Cc1cc(S)cnn1, -90, -90
C=Cc1cc(=S)cn[nH]1: C=Cc1cc(S)cnn1, 3, 1
CC=C1C=NN=N1: C=Cc1cnn[nH]1, -70, -70
C=Cc1cn[nH]n1: C=Cc1cnn[nH]1, 17, 16
C=Cc1c[nH]nn1: C=Cc1cnn[nH]1, 2, 1